Bonds broken and formed, computed (gas phase, 298.15 K, bond dissociation enthalpies in kcal/mol, ±0.6 kcal/mol)

C=C(COC=C[N+](=O)[O-])Oc1ccccc1 + O → Oc1ccccc1 + C=C(O)COC=C[N+](=O)[O-]: ΔH 0.8 kcal/mol
  broken: C-O in C=C(COC=C[N+](=O)[O-])Oc1ccccc1 78.3, O-H in O 118.6
  formed: C-O in Oc1ccccc1 111.3, O-H in C=C(O)COC=C[N+](=O)[O-] 84.8